Acidities of OCCSCO (computed, gas phase, 298.15 K, from a machine-learned potential, ±1.8 kJ/mol):

ion formed: atom, deprotonation enthalpy (kJ/mol)
[O-]CSCCO: O, 1454.9